Enthalpies of isomers (calculated, isolated molecules, 298.15 K)

**C11H17N3O2 (±0.3 kcal/mol)**

isomer,enthalpy above the lowest of these (kcal/mol)
c1nnc(OC[C@@]23CCCC[C@@H]2CCO3)[nH]1,0.0
c1nnc(OC[C@@]23CCCC[C@H]2CCO3)[nH]1,4.1

**C3H5ClO3S (±0.4 kcal/mol)**

isomer,enthalpy above the lowest of these (kcal/mol)
O=C(OCS)[C@@H](O)Cl,1.3
CS(=O)(=O)[C@@H]1O[C@H]1Cl,42.0
O=C(OCS)OCCl,0.0
O=C(OCCl)[C@@H](O)S,4.3
CS(=O)(=O)CC(=O)Cl,9.1

**C12H15F3N4O4 (±1 kcal/mol)**

isomer,enthalpy above the lowest of these (kcal/mol)
CC(=O)c1nnn(C(F)(F)F)c1[C@@H](O)C1([N+](=O)[O-])CCCCC1,32.6
NC(=O)[C@@]1(NO)OCCC[C@H]1Cc1ccc(OC(F)(F)F)nn1,0.0
CC(=O)c1ccc([C@@H](N)N[C@]2([N+](=O)[O-])CC[C@@H]2OC(F)(F)F)[nH]1,25.0

**C10H18O2 (±0.2 kcal/mol)**

isomer,enthalpy above the lowest of these (kcal/mol)
CC(C)(C)[C@@H]1CC[C@H](CO)C1=O,1.1
CC(C)(C)[C@@H]1CC[C@@H](CO)C1=O,0.0